Relaxed molecules: calculated positions (pm); atoms in the order of the SMILES, hydrogens last

14
C6H5F2N
N -276.9 103.7 -245.9
C -184.7 109.0 -176.3
C -67.6 110.5 -88.5
C -13.4 -29.9 -67.6
C -67.4 -117.2 42.3
C 50.4 -67.5 62.5
C 170.4 -53.1 146.9
F 149.1 -107.3 268.9
F 198.0 78.8 164.4
H 8.1 175.1 -133.0
H -96.0 154.0 7.3
H 21.0 -77.4 -159.1
H -149.3 -178.3 74.9
H 258.5 -100.1 103.3

Bonds of each atom but hydrogen, with their lengths:
N1: C2 115.6
C2: N1 115.6, C3 146.4
C3: C2 146.4, C4 151.9, H10 109.0, H11 109.0
C4: C3 151.9, C5 150.4, C6 149.7, H12 108.7
C5: C4 150.4, C6 129.4, H13 107.3
C6: C4 149.7, C5 129.4, C7 147.4
C7: C6 147.4, F8 135.2, F9 135.9, H14 109.0
F8: C7 135.2
F9: C7 135.9

Double bond: C5=C6
Triple bond: N1#C2

SMILES: N#CC[C@@H]1C=C1C(F)F

28
C12H14O2
C 197.0 -70.0 -361.3
C 121.8 -54.1 -251.5
C 74.3 -170.9 -177.7
C -17.7 -176.0 -80.9
O -94.6 -68.7 -44.6
C -111.3 -48.1 90.0
C -17.2 -88.9 183.7
C -39.6 -61.5 318.4
C -153.5 7.0 358.7
C -245.9 48.8 263.2
C -225.4 21.2 128.8
C 89.2 83.7 -201.7
O 138.0 97.4 -69.8
C 91.2 216.2 -10.3
H 220.4 -168.4 -399.5
H 235.6 15.2 -415.3
H 119.1 -265.8 -204.0
H -41.2 -268.2 -29.1
H 73.2 -138.4 151.4
H 33.3 -93.1 391.5
H -170.1 28.1 463.3
H -334.7 102.5 293.6
H -296.3 52.1 53.2
H -19.1 99.8 -202.6
H 135.6 158.3 -267.2
H 130.5 219.4 91.0
H -18.2 217.4 -6.4
H 125.6 304.4 -65.3

Bonds of each atom but hydrogen, with their lengths:
C1: C2 134.0, H15 108.1, H16 108.0
C2: C1 134.0, C3 146.1, C12 150.1
C3: C2 146.1, C4 133.6, H17 108.2
C4: C3 133.6, O5 136.9, H18 108.3
O5: C4 136.9, C6 137.2
C6: O5 137.2, C7 138.9, C11 139.0
C7: C6 138.9, C8 139.3, H19 108.0
C8: C7 139.3, C9 138.9, H20 108.0
C9: C8 138.9, C10 139.3, H21 108.0
C10: C9 139.3, C11 138.7, H22 108.1
C11: C6 139.0, C10 138.7, H23 108.2
C12: C2 150.1, O13 141.3, H24 109.5, H25 109.6
O13: C12 141.3, C14 140.9
C14: O13 140.9, H26 108.7, H27 109.5, H28 109.5

Double bonds: C1=C2, C3=C4
Aromatic bonds: C6:C7, C6:C11, C7:C8, C8:C9, C9:C10, C10:C11

SMILES: C=C(/C=C\Oc1ccccc1)COC

20
C6H9NO3S
N -113.6 -178.0 -264.6
C -160.2 -235.4 -151.5
O -205.4 -348.0 -146.1
C -160.3 -146.4 -27.2
C -38.0 -59.6 -9.5
O 5.1 14.0 -95.8
S 35.2 -76.6 149.8
C 169.0 43.9 136.5
C 125.0 181.3 177.9
C 84.1 280.2 78.5
O 213.6 286.4 140.3
H -65.5 -89.8 -260.1
H -107.4 -235.5 -346.7
H -245.8 -78.9 -35.3
H -175.9 -211.1 58.7
H 248.5 7.7 201.5
H 204.1 44.4 33.5
H 85.8 189.9 278.6
H 16.7 359.7 107.4
H 84.5 251.9 -25.9

Bonds of each atom but hydrogen, with their lengths:
N1: C2 135.1, H12 100.6, H13 100.4
C2: N1 135.1, O3 121.5, C4 152.9
O3: C2 121.5
C4: C2 152.9, C5 151.0, H14 109.2, H15 108.7
C5: C4 151.0, O6 121.3, S7 176.1
O6: C5 121.3
S7: C5 176.1, C8 180.6
C8: S7 180.6, C9 150.1, H16 108.9, H17 108.8
C9: C8 150.1, C10 146.1, O11 142.5, H18 108.4
C10: C9 146.1, O11 143.6, H19 108.2, H20 108.2
O11: C9 142.5, C10 143.6

Double bonds: C2=O3, C5=O6

SMILES: NC(=O)CC(=O)SC[C@@H]1CO1

17
C5H5ClNO4P
O -337.7 62.3 -178.6
P -236.9 71.2 -75.5
O -274.2 19.6 66.3
O -178.7 216.1 -49.1
O -104.9 -13.4 -117.3
C 2.6 -31.9 -37.7
N -10.7 -21.4 93.4
C 96.5 -41.9 171.3
C 220.5 -74.7 120.2
C 234.4 -86.5 -17.8
C 124.6 -64.7 -98.6
Cl 136.1 -76.5 -269.2
H -191.3 3.0 116.8
H -193.9 273.2 -125.0
H 80.2 -31.6 277.6
H 304.4 -90.7 186.2
H 329.2 -111.9 -63.0

Bonds of each atom but hydrogen, with their lengths:
O1: P2 144.5
P2: O1 144.5, O3 155.4, O4 158.4, O5 162.3
O3: P2 155.4, H13 98.5
O4: P2 158.4, H14 96.2
O5: P2 162.3, C6 135.0
C6: O5 135.0, N7 132.2, C11 140.2
N7: C6 132.2, C8 134.1
C8: N7 134.1, C9 138.1, H15 108.0
C9: C8 138.1, C10 139.2, H16 107.9
C10: C9 139.2, C11 138.1, H17 108.1
C11: C6 140.2, C10 138.1, Cl12 171.4
Cl12: C11 171.4

Double bond: O1=P2
Aromatic bonds: C6:N7, C6:C11, N7:C8, C8:C9, C9:C10, C10:C11

SMILES: O=P(O)(O)Oc1ncccc1Cl

20
C10H10
C -220.7 -328.7 108.7
C -225.9 -208.8 96.6
C -230.0 -63.3 81.4
C -98.6 -6.7 32.5
C -72.9 5.8 -103.7
C 48.8 55.9 -148.5
C 147.9 94.8 -58.5
C 277.9 152.3 -107.0
C 121.9 81.3 77.8
C 0.3 31.3 122.8
H -216.1 -434.1 119.4
H -256.0 -18.5 177.3
H -309.6 -37.2 11.5
H -148.4 -24.0 -175.3
H 66.9 64.9 -254.8
H 305.0 111.8 -204.3
H 358.8 130.9 -37.3
H 270.9 260.7 -117.0
H 197.6 110.2 149.5
H -17.7 21.3 229.1

Bonds of each atom but hydrogen, with their lengths:
C1: C2 120.6, H11 106.0
C2: C1 120.6, C3 146.3
C3: C2 146.3, C4 151.2, H12 109.0, H13 109.1
C4: C3 151.2, C5 139.2, C10 139.2
C5: C4 139.2, C6 139.0, H14 108.2
C6: C5 139.0, C7 139.4, H15 108.2
C7: C6 139.4, C8 150.2, C9 139.4
C8: C7 150.2, H16 108.8, H17 108.9, H18 109.1
C9: C7 139.4, C10 139.0, H19 108.2
C10: C4 139.2, C9 139.0, H20 108.3

Triple bond: C1#C2
Aromatic bonds: C4:C5, C4:C10, C5:C6, C6:C7, C7:C9, C9:C10

SMILES: C#CCc1ccc(C)cc1

26
C5H13N2O5P
C 154.2 -271.7 119.8
O 66.0 -162.2 149.9
P 102.1 -19.2 93.9
O 160.3 -19.7 -39.8
O 194.5 50.2 199.1
C 152.1 64.4 335.4
O -33.5 57.9 111.5
C -154.6 15.9 47.1
C -178.2 74.1 -91.5
O -293.8 81.4 -131.1
N -71.4 111.6 -163.8
C -90.9 159.3 -300.3
N -133.8 60.7 -396.4
H 246.7 -261.5 176.2
H 175.7 -273.8 13.4
H 102.2 -361.9 150.1
H 237.5 103.0 390.0
H 122.5 -32.1 376.0
H 69.1 134.2 341.2
H -157.8 -92.8 40.8
H -236.3 49.9 109.8
H 21.2 84.7 -133.0
H 3.6 202.4 -332.3
H -165.9 237.9 -297.2
H -68.0 -15.9 -400.9
H -223.3 23.4 -368.0

Bonds of each atom but hydrogen, with their lengths:
C1: O2 143.8, H14 108.8, H15 108.6, H16 108.4
O2: C1 143.8, P3 157.8
P3: O2 157.8, O4 145.8, O5 156.3, O7 157.0
O4: P3 145.8
O5: P3 156.3, C6 143.4
C6: O5 143.4, H17 108.5, H18 108.8, H19 108.6
O7: P3 157.0, C8 143.4
C8: O7 143.4, C9 152.2, H20 108.9, H21 108.5
C9: C8 152.2, O10 122.4, N11 134.3
O10: C9 122.4
N11: C9 134.3, C12 145.9, H22 101.2
C12: N11 145.9, N13 144.2, H23 108.7, H24 108.7
N13: C12 144.2, H25 101.1, H26 101.0

Double bonds: P3=O4, C9=O10

SMILES: COP(=O)(OC)OCC(=O)NCN